# Reaction enthalpies from bond strengths (calculated, gas phase, 298.15 K, bond dissociation enthalpies in kcal/mol, ±0.5 kcal/mol)

COC(=O)C1(NO)CC1 + CCl (chloromethane) -> CNO + COC(=O)C1(Cl)CC1; broken N-C in COC(=O)C1(NO)CC1 79.7, C-Cl in CCl (chloromethane) 83.6; formed N-C in CNO 69.0, C-Cl in COC(=O)C1(Cl)CC1 88.8; ΔH 163.3 - 157.8 = 5.5 kcal/mol

COC(=O)N1CC1C + ClCl (chlorine) -> COC(=O)N1CC1Cl + CCl (chloromethane); broken C-C in COC(=O)N1CC1C 98.1, Cl-Cl in ClCl (chlorine) 57.8; formed C-Cl in COC(=O)N1CC1Cl 89.0, C-Cl in CCl (chloromethane) 83.6; ΔH 155.9 - 172.6 = -16.7 kcal/mol